Isomers of C12H14N2 (calculated, isolated molecules, 298.15 K, ±0.2 kcal/mol):

isomer: ΔH relative to the lowest isomer listed (kcal/mol)
CN(C)C/C=C\c1cccc(C#N)c1: 1.2
CN(C)C/C=C/c1cccc(C#N)c1: 0.0